Calculated deprotonation enthalpies (isolated molecules, 298.15 K, from a machine-learned potential, ±2 kJ/mol)

CSN1CC(C(C)(C)C)CC1=O

ion formed	atom	deprotonation enthalpy (kJ/mol)
CSN1CC(C(C)(C)C)[CH-]C1=O	C	1528

CSN1CC(C(C)C)CC1=O

ion formed	atom	deprotonation enthalpy (kJ/mol)
CSN1CC(C(C)C)[CH-]C1=O	C	1533

CSN1CC(C(F)(F)F)CC1=O

ion formed	atom	deprotonation enthalpy (kJ/mol)
CSN1CC(C(F)(F)F)[CH-]C1=O	C	1495

CSN1CC(C(N)=O)CC1=O

ion formed	atom	deprotonation enthalpy (kJ/mol)
CSN1CC(C([NH-])=O)CC1=O	N	1455
CSN1CC(C(N)=O)[CH-]C1=O	C	1492
CSN1C[C-](C(N)=O)CC1=O	C	1514

CSN1CC(C=O)CC1=O

ion formed	atom	deprotonation enthalpy (kJ/mol)
CSN1C[C-](C=O)CC1=O	C	1471
CSN1CC(C=O)[CH-]C1=O	C	1489

CSN1CC(F)CC1=O

ion formed	atom	deprotonation enthalpy (kJ/mol)
CSN1CC(F)[CH-]C1=O	C	1485

CSN1CC(O)CC1=O

ion formed	atom	deprotonation enthalpy (kJ/mol)
CSN1CC(O)[CH-]C1=O	C	1495
CSN1CC([O-])CC1=O	O	1501

CSN1CC(S(C)(=O)=O)CC1=O

ion formed	atom	deprotonation enthalpy (kJ/mol)
CSN1CC(S(C)(=O)=O)[CH-]C1=O	C	1453
[CH2-]S(=O)(=O)C1CC(=O)N(SC)C1	C	1483
CSN1C[C-](S(C)(=O)=O)CC1=O	C	1490